# Bonds broken and formed (calculated, gas phase, 298.15 K, bond dissociation enthalpies in kcal/mol, from a machine-learned potential, ±0.4 kcal/mol)

O=[N+]([O-])C1C=C1 + S (hydrogen sulfide) → SC1C=C1 + O=[NH+][O-]: ΔH 11.6 kcal/mol
  broken: C-N in O=[N+]([O-])C1C=C1 67.3, S-H in S (hydrogen sulfide) 90.9
  formed: C-S in SC1C=C1 76.2, N-H in O=[NH+][O-] 70.4

O=[N+]([O-])C1C=C1CCO + ClCl (chlorine) → O=[N+]([O-])C1(Cl)C=C1CCO + Cl (hydrogen chloride): ΔH -24.1 kcal/mol
  broken: C-H in O=[N+]([O-])C1C=C1CCO 103.5, Cl-Cl in ClCl (chlorine) 57.8
  formed: C-Cl in O=[N+]([O-])C1(Cl)C=C1CCO 82.4, H-Cl in Cl (hydrogen chloride) 103.0

OC1=CC1CF + CCl (chloromethane) → C (methane) + OC1=CC1C(F)Cl: ΔH -7.0 kcal/mol
  broken: H-C in OC1=CC1CF 98.3, C-Cl in CCl (chloromethane) 83.6
  formed: H-C in C (methane) 104.7, C-Cl in OC1=CC1C(F)Cl 84.2

OCC1=CC1 + ClCl (chlorine) → Cl (hydrogen chloride) + OC(Cl)C1=CC1: ΔH -31.8 kcal/mol
  broken: H-C in OCC1=CC1 78.3, Cl-Cl in ClCl (chlorine) 57.8
  formed: H-Cl in Cl (hydrogen chloride) 103.0, C-Cl in OC(Cl)C1=CC1 64.9